Calculated vibrations of CC(=O)O[C@@H]1C[C@H]1/C=C/C1CCC1, C11H16O2 (isolated molecules, harmonic):

Vibrational wavenumbers, cm⁻¹: 23, 41, 51, 65, 82, 90, 115, 139, 201, 263, 304, 324, 377, 425, 433, 489, 539, 612, 651, 654, 781, 796, 813, 834, 862, 912, 925, 938, 949, 951, 992, 994, 995, 1029, 1040, 1063, 1072, 1089, 1097, 1108, 1132, 1184, 1197, 1203, 1234, 1238, 1256, 1258, 1266, 1275, 1284, 1300, 1328, 1344, 1392, 1409, 1432, 1481, 1482, 1488, 1491, 1501, 1517, 1717, 1806, 3052, 3053, 3060, 3066, 3068, 3114, 3118, 3125, 3133, 3141, 3142, 3155, 3157, 3182, 3192, 3249
Zero-point energy: 156.3 kcal/mol
Entropy at 298.15 K (vibrations below 60 cm^-1 counted as 60): 499.1 J/(mol K)
Rotational constants (GHz): 2.448, 0.263, 0.252